Geometry (calculated, isolated molecules, Å, at the energy minimum)

17
C4H6F3O3P
C 0.3908 -1.2823 -1.0089
C -0.6751 -1.1982 0.0464
H 0.1111 -0.7276 -1.9010
O -0.7283 -1.9029 1.0215
C 1.7569 1.9173 -0.1757
H -3.1030 -0.9412 0.9446
F 3.0614 2.1858 -0.2237
F 1.2970 1.9870 -1.4311
H 0.5531 -2.3300 -1.2678
C -2.5451 -0.0223 0.7882
O -1.5427 -0.2150 -0.2193
H 2.0108 -1.4316 0.7778
P 2.0159 -0.6705 -0.4056
F 1.1658 2.8622 0.5341
H -3.1887 0.7623 0.4096
H -2.0785 0.2783 1.7222
O 1.4986 0.7284 0.3886

Structure: COC(=O)C[P@@H]OC(F)(F)F

18
C4H9O3PS
S 1.5429 0.5016 -0.1853
H -0.8469 -2.7605 -0.0847
H 3.7760 -0.0796 0.4634
O -2.0964 -0.6420 0.8569
P 1.1490 -1.5562 0.4223
H -1.8988 1.8521 -0.1711
H -2.4210 1.8078 -1.8800
H 3.3835 1.6454 0.7144
H -0.2592 -1.8948 -1.5175
O 0.5505 1.4302 0.4158
H -3.3832 0.9765 -0.6238
H 2.7799 0.4321 1.8704
C -1.4805 -0.7376 -0.1721
O -1.5928 0.0979 -1.2095
C -2.3860 1.2641 -0.9434
H 0.6153 -1.1508 1.6674
C 3.0303 0.6236 0.8287
C -0.4626 -1.8097 -0.4521

Structure: COC(=O)C[P@@H][S@](C)=O

17
C4H9O2PS
H -3.2650 -1.7260 -0.0156
H 0.5769 0.3308 -1.8478
O 1.5791 -0.5981 0.1223
H -3.5139 -0.3841 -1.1504
H 1.4926 -0.9433 2.1640
O 1.5264 1.4387 1.0676
C -2.7697 -0.9613 -0.6088
H 2.3706 -2.1330 1.1606
H 1.0248 2.0153 -1.5098
S -1.8740 0.1001 0.5577
C 1.2726 0.7071 0.1442
C 0.5506 1.1216 -1.1020
P -1.2223 1.5825 -0.7805
H -2.0866 -1.4407 -1.3045
H 3.1013 -0.5462 1.5356
C 2.1775 -1.0804 1.3313
H -0.9409 2.5170 0.2361

Structure: COC(=O)C[P@@H]SC

23
C9H10FO2P
H -2.7285 -0.7380 -1.5684
C 1.2895 -0.7880 0.1358
C -0.3439 1.4140 -1.5216
H -0.6470 -1.3891 3.4304
P 1.4522 2.0161 0.5364
C 0.0125 2.4932 -0.5468
H 0.0803 0.9084 2.8083
C -1.8149 -0.3353 -1.9897
C 0.8986 -2.0747 0.4886
O 0.3067 1.1156 -2.4926
C -0.1096 -1.2007 2.5130
C 0.2008 -2.2518 1.6696
H 1.1262 -2.9285 -0.1326
C 0.3006 0.0767 2.1518
H -0.8336 2.7299 0.0934
O -1.4651 0.7749 -1.1552
H 1.8198 -0.6308 -0.7937
H -1.0234 -1.0801 -1.9714
H -1.9732 -0.0043 -3.0124
H 0.3163 3.3857 -1.0918
C 0.9932 0.3028 0.9591
H 2.3251 1.6949 -0.5239
F -0.1827 -3.4909 2.0139

Structure: COC(=O)C[P@@H]c1ccc(F)cc1